Calculated reaction energies (gas phase, 298.15 K, ±0.6 kcal/mol)

reaction: type | heat of reaction (kcal/mol) | ΔG (kcal/mol)
- C=C(C)CC(CN)OC + Cl -> COC(CN)CC(C)CCl: addition of hydrogen chloride to the C=C bond | -13.2 | -2.0
- C=C(C)CC(CN)OC + O -> COC(CN)CC(C)CO: addition of water to the C=C bond | -5.5 | 5.4
- C=C(C)CC(CN)OC + ClCl -> C=C(C)CC(Cl)(CN)OC + Cl: chlorination of a saturated carbon | -35.2 | -33.6
- C=C(C)CC(CN)OC + O -> COC(CN)CC(C)(C)O: addition of water to the C=C bond | -14.0 | -2.0
- C=C(C)CC(CN)OC + ClCl -> C=C(C)CC(OC)C(N)Cl + Cl: chlorination of a saturated carbon | -35.4 | -34.6
- C=C(C)CC(CN)OC + Cl -> COC(CN)CC(C)(C)Cl: addition of hydrogen chloride to the C=C bond | -17.7 | -6.2
- C=C(C)CC(CN)OC + Br -> COC(CN)CC(C)CBr: addition of hydrogen bromide to the C=C bond | -14.7 | -3.6
- C=C(C)CC(CN)OC + [H][H] -> COC(CN)CC(C)C: hydrogenation of the C=C bond | -27.2 | -18.7
- COC=COC(C)=O + ClCl -> CC(=O)OC=COCCl + Cl: chlorination of a saturated carbon | -30.0 | -29.6
- COC=COC(C)=O + BrBr -> COC(Br)C(Br)OC(C)=O: addition of bromine to the C=C bond | -29.4 | -17.9
- COC=COC(C)=O + O -> COCC(O)OC(C)=O: addition of water to the C=C bond | -17.3 | -5.9
- COC=COC(C)=O + O -> COC(O)COC(C)=O: addition of water to the C=C bond | -18.9 | -7.1
- COC=COC(C)=O + O -> CC(=O)O + COC=CO: hydrolysis of the C(=O)-O bond | -1.0 | -2.6
- COC=COC(C)=O + Br -> COCC(Br)OC(C)=O: addition of hydrogen bromide to the C=C bond | -15.9 | -5.4
- COC=COC(C)=O + Br -> COC(Br)COC(C)=O: addition of hydrogen bromide to the C=C bond | -20.1 | -9.3
- COC=COC(C)=O + ClCl -> COC=COC(=O)CCl + Cl: chlorination of a saturated carbon | -22.6 | -21.7
- CCC(C)OO + ClCl -> CC(CCCl)OO + Cl: chlorination of a saturated carbon | -29.1 | -28.3
- CCC(C)OO + C -> CC + CCCOO: exchange of groups with methane | 6.4 | 5.4
- CCC(C)OO + ClCl -> CCC(CCl)OO + Cl: chlorination of a saturated carbon | -28.0 | -27.5
- CCC(C)OO + [H][H] -> CCC(C)O + O: reduction of the hydroperoxide with hydrogen | -75.6 | -77.6
- CCC(C)OO -> CCC(C)=O + O: loss of water from the hydroperoxide | -62.6 | -74.1
- CCC(C)OO + C -> CCC + CCOO: exchange of groups with methane | 6.4 | 4.6
- CCC(C)OO + CSC -> CCC(C)O + CS(C)=O: oxidation of dimethyl sulfide by the hydroperoxide | -45.1 | -44.6
- CC(=O)OCN=CCN + ClCl -> CC(=O)OCN=CC(N)Cl + Cl: chlorination of a saturated carbon | -33.9 | -32.9
- CC(=O)OCN=CCN + O -> CC(=O)O + NCC=NCO: hydrolysis of the C(=O)-O bond | 2.7 | 1.0
- CC(=O)OCN=CCN + ClCl -> CC(=O)OC(Cl)N=CCN + Cl: chlorination of a saturated carbon | -29.3 | -28.7
- CC(=O)OCN=CCN + C -> C=NCOC(C)=O + CCN: exchange of groups with methane | 8.4 | 6.6
- CC(=O)OCN=CCN + C -> CC + NCC=NCOC=O: exchange of groups with methane | 10.2 | 10.0
- CC(=O)OCN=CCN + [H][H] -> CC(=O)OCNCCN: hydrogenation of the C=N bond | -25.0 | -15.9